Isomers, computed (gas phase, 298.15 K)

C13H13N5O4S (±0.3 kcal/mol):

isomer                                                     enthalpy above the lowest of these (kcal/mol)
CSc1nc(N)c2c(n1)C[C@@H]([N+](=O)[O-])[C@@H]2C(=O)Nc1ccco1  0.0
CSc1nc(N)c2c(n1)C[C@@H]([N+](=O)[O-])[C@H]2C(=O)Nc1ccco1   2.8

C15H29NO2Si (±0.3 kcal/mol):

isomer                                                   enthalpy above the lowest of these (kcal/mol)
COC[Si](C)(C)[C@@H]1NCC[C@@H]2CC[C@@H](C(C)=O)C[C@H]21   0.0
COC[Si](C)(C)[C@@H]1NCC[C@@H]2CC[C@H](C(C)=O)C[C@@H]21   1.3
COC[Si](C)(C)[C@@H]1NCC[C@@H]2CC[C@H](C(C)=O)C[C@H]21    1.1
COC[Si](C)(C)[C@@H]1NCC[C@@H]2CC[C@@H](C(C)=O)C[C@@H]21  1.7

C10H18OSi (±0.2 kcal/mol):

isomer                          enthalpy above the lowest of these (kcal/mol)
C=C[C@@H]([SiH3])OC/C=C/C1CCC1  0.0
C=C[C@@H]([SiH3])OC/C=C\C1CCC1  1.2

C16H16O2 (±0.3 kcal/mol):

isomer                       enthalpy above the lowest of these (kcal/mol)
COc1ccc(C/C=C/Oc2ccccc2)cc1  0.4
COc1ccc(C/C=C\Oc2ccccc2)cc1  0.0

C12H15F3O2Si (±0.8 kcal/mol):

isomer                                     enthalpy above the lowest of these (kcal/mol)
C=COc1ccc([Si](C)(C)C)cc1OC(F)(F)F         8.1
C[C@@H](C[SiH3])OC(=O)Cc1ccc(C(F)(F)F)cc1  0.0

C12H12N4O5S (±0.9 kcal/mol):

isomer                                                  enthalpy above the lowest of these (kcal/mol)
NC(=O)c1cc(S(=O)(=O)c2nc[nH]n2)c(CCO)cc1C=O             13.0
COc1cccc(NCC(=O)N(C(=O)O)c2nnc(O)s2)c1                  0.0
C[C@@H](O[C@@]1(N(C#N)C(=O)c2cccnc2)CCSO1)[N+](=O)[O-]  86.3
COC(=O)c1nnc(S(C)(=O)=O)cc1NC(=O)c1cc[nH]c1             15.3

C13H18ClNO2 (±0.7 kcal/mol):

isomer                                   enthalpy above the lowest of these (kcal/mol)
C[C@@H](Cc1ccc(Cl)cc1)OC(=O)CN(C)C       8.7
C[C@@H](CN(C)C)OC(=O)Cc1ccc(Cl)cc1       6.8
CC(C)c1cc(Cl)cc(C(C)(C)C[N+](=O)[O-])c1  58.1
COc1oc(Cl)cc1CC[C@@]12CCC[C@@H]1CN2      53.0
COc1cc(NC(C)=O)ccc1C(C)(C)CCl            0.0

C10H15F3N2O2 (±0.3 kcal/mol):

isomer                                        enthalpy above the lowest of these (kcal/mol)
NC(=O)[C@@]1(OC(F)(F)F)C[C@H]2CC[C@H]2CCN1    0.6
NC(=O)[C@@]1(OC(F)(F)F)C[C@@H]2CC[C@H]2CCN1   0.3
NC(=O)[C@@]1(OC(F)(F)F)C[C@H]2CC[C@@H]2CCN1   2.4
NC(=O)[C@@]1(OC(F)(F)F)C[C@@H]2CC[C@@H]2CCN1  0.0